**Proton affinities (calculated, isolated molecules, 298.15 K, ±0.5 kcal/mol)**

**CCS(=O)(=O)NCS**

ion formed: atom | proton affinity (kcal/mol)
CCS(=O)(=[OH+])NCS: O | 194.8
CCS(=O)(=O)NC[SH2+]: S | 190.6

**CCS(=O)(=O)NCS(C)(=O)=O**

CCS(=O)(=[OH+])NCS(C)(=O)=O: O | 200.4
CCS(=O)(=O)NCS(C)(=O)=[OH+]: O | 199.7

**CCS(=O)(=O)NCSC**

CCS(=O)(=[OH+])NCSC: O | 200.0
CCS(=O)(=O)NC[SH+]C: S | 195.7